## Effects of one substituent, calculated (isolated molecules, 298.15 K, from a machine-learned potential, ±2 kJ/mol)

### Bond dissociation enthalpy

{"substituent": "fluoromethyl", "molecule": "O=C(CCCl)C(O)CF", "product": "O=C([CH]CF)CCCl + [OH]", "bond_dissociation_enthalpy_kj_per_mol": 374.4}
{"substituent": "chloromethyl", "molecule": "O=C(CCCl)C(O)CCl", "product": "O=C([CH]CCl)CCCl + [OH]", "bond_dissociation_enthalpy_kj_per_mol": 373.9}
{"substituent": "2-hydroxyethyl", "molecule": "O=C(CCCl)C(O)CCO", "product": "O=C([CH]CCO)CCCl + [OH]", "bond_dissociation_enthalpy_kj_per_mol": 370.9}
{"substituent": "mercapto", "molecule": "O=C(CCCl)C(O)S", "product": "O=C([CH]S)CCCl + [OH]", "bond_dissociation_enthalpy_kj_per_mol": 328.5}
{"substituent": "H", "molecule": "O=C(CO)CCCl", "product": "[CH2]C(=O)CCCl + [OH]", "bond_dissociation_enthalpy_kj_per_mol": 375.3}
{"substituent": "methoxycarbonyl", "molecule": "COC(=O)C(O)C(=O)CCCl", "product": "COC(=O)[CH]C(=O)CCCl + [OH]", "bond_dissociation_enthalpy_kj_per_mol": 366.3}

### Oxidation of the sulfur atom with hydrogen peroxide with OO

{"substituent": "4-pyridyl", "molecule": "C[Si](C)(C)CC(=O)SCc1ccncc1", "product": "C[Si](C)(C)CC(=O)S(=O)Cc1ccncc1 + O", "reaction_enthalpy_kj_per_mol": -182.5}
{"substituent": "methylsulfinyl", "molecule": "CS(=O)CSC(=O)C[Si](C)(C)C", "product": "CS(=O)CS(=O)C(=O)C[Si](C)(C)C + O", "reaction_enthalpy_kj_per_mol": -172.5}
{"substituent": "4-methoxyphenyl", "molecule": "COc1ccc(CSC(=O)C[Si](C)(C)C)cc1", "product": "COc1ccc(CS(=O)C(=O)C[Si](C)(C)C)cc1 + O", "reaction_enthalpy_kj_per_mol": -184.9}
{"substituent": "cyano", "molecule": "C[Si](C)(C)CC(=O)SCC#N", "product": "C[Si](C)(C)CC(=O)S(=O)CC#N + O", "reaction_enthalpy_kj_per_mol": -175.3}
{"substituent": "H", "molecule": "CSC(=O)C[Si](C)(C)C", "product": "CS(=O)C(=O)C[Si](C)(C)C + O", "reaction_enthalpy_kj_per_mol": -181.0}
{"substituent": "chloro", "molecule": "C[Si](C)(C)CC(=O)SCCl", "product": "C[Si](C)(C)CC(=O)S(=O)CCl + O", "reaction_enthalpy_kj_per_mol": -175.0}

### Proton affinity

{"substituent": "acetyl", "molecule": "CC(=O)C(O)C(=O)OCC(=O)O", "product": "CC(=O)C(O)C(=[OH+])OCC(=O)O", "proton_affinity_kj_per_mol": 834.5}
{"substituent": "ethynyl", "molecule": "C#CC(O)C(=O)OCC(=O)O", "product": "C#CC(O)C(=[OH+])OCC(=O)O", "proton_affinity_kj_per_mol": 827.1}
{"substituent": "methoxycarbonyl", "molecule": "COC(=O)C(O)C(=O)OCC(=O)O", "product": "COC(=O)C(O)C(=[OH+])OCC(=O)O", "proton_affinity_kj_per_mol": 843.2}
{"substituent": "isopropyl", "molecule": "CC(C)C(O)C(=O)OCC(=O)O", "product": "CC(C)C(O)C(=[OH+])OCC(=O)O", "proton_affinity_kj_per_mol": 845.6}
{"substituent": "ethyl", "molecule": "CCC(O)C(=O)OCC(=O)O", "product": "CCC(O)C(=[OH+])OCC(=O)O", "proton_affinity_kj_per_mol": 844.8}
{"substituent": "hydroxy", "molecule": "O=C(O)COC(=O)C(O)O", "product": "O=C(O)COC(=[OH+])C(O)O", "proton_affinity_kj_per_mol": 819.3}
{"substituent": "acetoxy", "molecule": "CC(=O)OC(O)C(=O)OCC(=O)O", "product": "CC(=O)OC(O)C(=[OH+])OCC(=O)O", "proton_affinity_kj_per_mol": 829.8}
{"substituent": "bromo", "molecule": "O=C(O)COC(=O)C(O)Br", "product": "O=C(O)COC(=[OH+])C(O)Br", "proton_affinity_kj_per_mol": 800.7}
{"substituent": "dimethylamino", "molecule": "CN(C)C(O)C(=O)OCC(=O)O", "product": "CN(C)C(O)C(=[OH+])OCC(=O)O", "proton_affinity_kj_per_mol": 845.3}
{"substituent": "H", "molecule": "O=C(O)COC(=O)CO", "product": "O=C(O)COC(=[OH+])CO", "proton_affinity_kj_per_mol": 827.9}
{"substituent": "hydroxymethyl", "molecule": "O=C(O)COC(=O)C(O)CO", "product": "O=C(O)COC(=[OH+])C(O)CO", "proton_affinity_kj_per_mol": 839.8}
{"substituent": "carboxy", "molecule": "O=C(O)COC(=O)C(O)C(=O)O", "product": "O=C(O)COC(=[OH+])C(O)C(=O)O", "proton_affinity_kj_per_mol": 828.9}